**Mushroom cut from potassium bromide, K18Br18, heated, 1.5 ps at each temperature, computed**

| temperature (K) | bonds left from before heating | pieces | outcome |
| --- | --- | --- | --- |
| 300 | 95% | 1 | bends but holds |
| 700 | 91% | 1 | bends but holds |
| 1100 | 88% | 1 | bends but holds |
| 1600 | 72% | 1 | rearranges |
| 2200 | 53% | 1 | loses its order |

* * *

**Octopus cut from silicon carbide, C13H30Si12, heated, 1.5 ps at each temperature**

{"temperature (K)": "300", "bonds left from before heating": "100%", "pieces": "1", "outcome": "holds its shape"}
{"temperature (K)": "700", "bonds left from before heating": "100%", "pieces": "1", "outcome": "holds its shape"}
{"temperature (K)": "1100", "bonds left from before heating": "100%", "pieces": "1", "outcome": "holds its shape"}
{"temperature (K)": "1600", "bonds left from before heating": "100%", "pieces": "1", "outcome": "holds its shape"}
{"temperature (K)": "2200", "bonds left from before heating": "100%", "pieces": "1", "outcome": "holds its shape"}

Relaxed (Å):
C (-5.33, -1.03, 1.21); Si (-3.97, -1.80, 2.27); Si (-4.40, -0.03, -0.08); C (-3.25, -3.15, 1.15); C (-3.25, -1.09, -1.13); C (-3.28, 1.07, 0.92); Si (-2.17, -2.22, -0.07); Si (-2.17, -0.00, -2.21); Si (-2.30, -0.12, 2.03); Si (-2.15, 2.19, -0.05); C (-1.05, -3.28, -1.14); C (-1.07, -1.08, -3.28); C (-1.08, -1.12, 1.00); C (-1.10, 1.07, -1.11); C (-1.32, 0.92, 3.25); C (-1.13, 3.18, 1.18); Si (0.02, -4.39, -0.09); Si (0.02, -2.17, -2.23); Si (-0.01, -2.20, 2.08); Si (0.02, -0.00, -0.04); Si (-0.14, 2.05, 2.29); C (1.06, -3.29, 1.00); C (1.10, -1.12, -1.10); C (0.99, 1.08, 1.14); Si (2.19, -2.23, -0.06); H (-5.98, -1.79, 0.79); H (-5.94, -0.34, 1.79); H (-4.42, -2.29, 3.59); H (-5.32, 0.72, -0.96); H (-4.06, -3.69, 0.66); H (-2.66, -3.87, 1.72); H (-3.86, -1.73, -1.79); H (-3.90, 1.68, 1.59); H (-3.03, 0.86, -3.06); H (-2.92, 3.12, -0.92); H (-1.67, -3.90, -1.80); H (-1.69, -1.71, -3.93); H (-0.45, -0.45, -3.92); H (-0.46, 1.68, -1.76); H (-1.98, 1.54, 3.85); H (-0.75, 0.29, 3.94); H (-1.81, 3.81, 1.77); H (-0.45, 3.85, 0.65); H (0.89, -5.24, -0.94); H (-0.81, -5.30, 0.74); H (0.88, -3.02, -3.09); H (0.86, -1.38, 2.96); H (-0.85, -3.02, 2.99); H (0.66, 2.83, 3.27); H (1.69, -3.92, 1.65); H (1.74, -0.50, -1.74); H (1.70, 0.48, 1.71); H (1.57, 1.81, 0.57); H (3.09, -1.43, 0.81); H (3.03, -3.08, -0.92)

* * *

**Snake cut from table salt, Na12Cl12**

Root-mean-square spreads of the atoms along three axes (Å): as cut 7.9 × 2.4 × 1.1, relaxed 5.5 × 2.4 × 1.0

Energy released: 8.1 eV, ±2%

* * *

**Snowman cut from calcium oxide, Ca15O15, heated, 1.5 ps at each temperature**

| temperature (K) | bonds left from before heating | pieces | outcome |
| --- | --- | --- | --- |
| 300 | 100% | 1 | bends but holds |
| 700 | 98% | 1 | bends but holds |
| 1100 | 98% | 1 | bends but holds |
| 1600 | 94% | 1 | bends but holds |
| 2200 | 94% | 1 | bends but holds |

* * *

**Starfish cut from silicon carbide, C7H22Si10, heated, 1.5 ps at each temperature**

temperature (K)  bonds left from before heating  pieces  outcome
300              100%                            1       holds its shape
700              100%                            1       holds its shape
1100             100%                            1       holds its shape
1600             100%                            1       holds its shape
2200             100%                            1       holds its shape

Relaxed (Å):
Si -2.18 -2.20 0.04
C -1.08 -3.25 -1.06
C -1.06 -1.08 1.02
Si -0.03 -4.35 0.04
Si -0.02 -2.19 -2.19
Si 0.25 -1.93 2.08
Si -0.02 0.02 -0.09
C 1.10 -3.24 1.02
C 1.09 -1.09 -1.15
C 1.08 1.06 1.02
Si 2.19 -2.19 -0.09
Si 2.19 0.02 -2.19
Si 1.93 -0.25 2.08
Si 2.20 2.18 0.03
C 3.24 -1.10 1.02
C 3.25 1.08 -1.06
Si 4.35 0.03 0.03
H -3.12 -1.40 -0.78
H -2.98 -3.07 0.93
H -1.71 -3.88 -1.69
H -1.67 -0.42 1.66
H 0.77 -5.29 -0.79
H -0.89 -5.15 0.93
H 0.82 -3.05 -3.06
H -0.88 -1.35 -3.06
H -0.30 -2.47 3.34
H -0.86 0.86 -0.99
H 1.75 -3.84 1.66
H 0.42 1.67 1.66
H 3.03 -3.03 -0.99
H 3.05 -0.82 -3.06
H 1.35 0.88 -3.06
H 2.47 0.30 3.34
H 3.07 2.98 0.93
H 1.40 3.12 -0.79
H 3.84 -1.75 1.66
H 3.88 1.71 -1.69
H 5.15 0.90 0.93
H 5.29 -0.77 -0.79

* * *

**Wagon cut from gold, Au58**

Root-mean-square spreads of the atoms along three axes (Å): as cut 4.8 × 4.1 × 2.0, relaxed 3.5 × 2.6 × 2.3

Energy released: 29.6 eV, error not measured